Bonds broken and formed (calculated, isolated molecules, 298.15 K, bond dissociation enthalpies in kJ/mol, ±3 kJ/mol)

Nc1ccc(CSCC=O)cc1 + Cl (hydrogen chloride) → Nc1ccc(Cl)cc1 + CSCC=O: ΔH 40 kJ/mol
  broken: C-C in Nc1ccc(CSCC=O)cc1 415, Cl-H in Cl (hydrogen chloride) 431
  formed: C-Cl in Nc1ccc(Cl)cc1 409, C-H in CSCC=O 397

SCBr + O (water) → OC(S)Br + [H][H] (hydrogen): ΔH 72 kJ/mol
  broken: C-H in SCBr 392, O-H in O (water) 496
  formed: C-O in OC(S)Br 381, H-H in [H][H] (hydrogen) 435

N#CCC=Cc1cccc(Cc2ccccc2)c1 + OO (hydrogen peroxide) → Oc1cccc(Cc2ccccc2)c1 + N#CCC=CO: ΔH -225 kJ/mol
  broken: C-C in N#CCC=Cc1cccc(Cc2ccccc2)c1 493, O-O in OO (hydrogen peroxide) 210
  formed: C-O in Oc1cccc(Cc2ccccc2)c1 467, C-O in N#CCC=CO 461

COC(=O)CC(=O)Nc1cccc(C=O)c1 + Br (hydrogen bromide) → COC(=O)CBr + O=CNc1cccc(C=O)c1: ΔH 64 kJ/mol
  broken: C-C in COC(=O)CC(=O)Nc1cccc(C=O)c1 356, Br-H in Br (hydrogen bromide) 365
  formed: C-Br in COC(=O)CBr 263, C-H in O=CNc1cccc(C=O)c1 394